Conformers (computed, gas phase, atoms numbered as in the SMILES, hydrogens last, machine-learned potential, ±0.004 eV)

OB(O)[C@@]12COCN[C@H]1CC[C@H](C(F)F)C2

{"conformer": "1", "shape": "H17-O1-B2-O3 3°; O1-B2-O3-H18 -177°; O1-B2-C4-C5 91°; C11-C12-C13-F14 -60°; B2 on C4 axial; C16 on C4 equatorial; C10 on C9 equatorial; B2 on C4 axial; C5 on C4 equatorial; N8 on C9 equatorial; C13 on C12 equatorial; hydrogen bond O3-H···N8 1.92 Å", "delta_e_ev": 0.000}
{"conformer": "2", "shape": "H17-O1-B2-O3 -178°; O1-B2-O3-H18 2°; O1-B2-C4-C5 -31°; C11-C12-C13-F14 177°; B2 on C4 axial; C16 on C4 equatorial; C10 on C9 equatorial; B2 on C4 axial; C5 on C4 equatorial; N8 on C9 equatorial; C13 on C12 equatorial; hydrogen bond O1-H···O6 1.85 Å", "delta_e_ev": 0.023}
{"conformer": "3", "shape": "H17-O1-B2-O3 2°; O1-B2-O3-H18 -2°; O1-B2-C4-C5 67°; C11-C12-C13-F14 59°; B2 on C4 axial; C16 on C4 equatorial; C10 on C9 equatorial; B2 on C4 axial; C5 on C4 equatorial; N8 on C9 equatorial; C13 on C12 equatorial", "delta_e_ev": 0.238}
{"conformer": "4", "shape": "H17-O1-B2-O3 3°; O1-B2-O3-H18 -2°; O1-B2-C4-C5 68°; C11-C12-C13-F14 175°; B2 on C4 axial; C16 on C4 equatorial; C10 on C9 equatorial; B2 on C4 axial; C5 on C4 equatorial; N8 on C9 equatorial; C13 on C12 equatorial; hydrogen bond N8-H···O3 2.30 Å", "delta_e_ev": 0.254}

C=CCN(C)/C=C/CF

{"conformer": "1", "shape": "C1-C2-C3-N4 -120°; C2-C3-N4-C5 64°; C3-N4-C6-C7 153°; C6-C7-C8-F9 -106°", "delta_e_ev": 0.000}
{"conformer": "2", "shape": "C1-C2-C3-N4 10°; C2-C3-N4-C5 74°; C3-N4-C6-C7 161°; C6-C7-C8-F9 109°", "delta_e_ev": 0.001}
{"conformer": "3", "shape": "C1-C2-C3-N4 121°; C2-C3-N4-C5 -70°; C3-N4-C6-C7 8°; C6-C7-C8-F9 -106°", "delta_e_ev": 0.032}
{"conformer": "4", "shape": "C1-C2-C3-N4 121°; C2-C3-N4-C5 74°; C3-N4-C6-C7 154°; C6-C7-C8-F9 112°", "delta_e_ev": 0.036}
{"conformer": "5", "shape": "C1-C2-C3-N4 3°; C2-C3-N4-C5 105°; C3-N4-C6-C7 10°; C6-C7-C8-F9 -106°", "delta_e_ev": 0.060}

CC(=O)NCC(=O)/N=C/c1cccs1

{"conformer": "1", "shape": "C1-C2-N4-C5 179°; C2-N4-C5-C6 176°; N4-C5-C6-O7 4°; C5-C6-N8-C9 148°; N8-C9-C10-C11 179°", "delta_e_ev": 0.000}
{"conformer": "2", "shape": "C1-C2-N4-C5 -180°; C2-N4-C5-C6 -180°; N4-C5-C6-O7 0°; C5-C6-N8-C9 179°; N8-C9-C10-C11 -180°", "delta_e_ev": 0.012}
{"conformer": "3", "shape": "C1-C2-N4-C5 172°; C2-N4-C5-C6 -58°; N4-C5-C6-O7 157°; C5-C6-N8-C9 124°; N8-C9-C10-C11 179°", "delta_e_ev": 0.032}
{"conformer": "4", "shape": "C1-C2-N4-C5 167°; C2-N4-C5-C6 -87°; N4-C5-C6-O7 -8°; C5-C6-N8-C9 -145°; N8-C9-C10-C11 179°", "delta_e_ev": 0.037}
{"conformer": "5", "shape": "C1-C2-N4-C5 180°; C2-N4-C5-C6 180°; N4-C5-C6-O7 1°; C5-C6-N8-C9 180°; N8-C9-C10-C11 1°", "delta_e_ev": 0.076}

CC(=O)NCC(=O)/N=C\c1cccs1

{"conformer": "1", "shape": "C1-C2-N4-C5 -166°; C2-N4-C5-C6 74°; N4-C5-C6-O7 2°; C5-C6-N8-C9 100°; N8-C9-C10-C11 -4°", "delta_e_ev": 0.000}
{"conformer": "2", "shape": "C1-C2-N4-C5 -169°; C2-N4-C5-C6 76°; N4-C5-C6-O7 2°; C5-C6-N8-C9 99°; N8-C9-C10-C11 -3°", "delta_e_ev": 0.003}
{"conformer": "3", "shape": "C1-C2-N4-C5 -175°; C2-N4-C5-C6 155°; N4-C5-C6-O7 4°; C5-C6-N8-C9 96°; N8-C9-C10-C11 -169°", "delta_e_ev": 0.029}
{"conformer": "4", "shape": "C1-C2-N4-C5 -180°; C2-N4-C5-C6 172°; N4-C5-C6-O7 3°; C5-C6-N8-C9 90°; N8-C9-C10-C11 14°", "delta_e_ev": 0.047}
{"conformer": "5", "shape": "C1-C2-N4-C5 178°; C2-N4-C5-C6 176°; N4-C5-C6-O7 3°; C5-C6-N8-C9 91°; N8-C9-C10-C11 13°", "delta_e_ev": 0.047}

N#C[C@@H](C[N+](=O)[O-])C1CC1

{"conformer": "1", "shape": "C2-C3-C4-N5 -176°; C3-C4-N5-O6 45°; C2-C3-C8-C9 -42°", "delta_e_ev": 0.000}
{"conformer": "2", "shape": "C2-C3-C4-N5 -64°; C3-C4-N5-O6 144°; C2-C3-C8-C9 -40°", "delta_e_ev": 0.044}
{"conformer": "3", "shape": "C2-C3-C4-N5 74°; C3-C4-N5-O6 108°; C2-C3-C8-C9 -38°", "delta_e_ev": 0.075}
{"conformer": "4", "shape": "C2-C3-C4-N5 -163°; C3-C4-N5-O6 35°; C2-C3-C8-C9 -139°", "delta_e_ev": 0.102}
{"conformer": "5", "shape": "C2-C3-C4-N5 67°; C3-C4-N5-O6 90°; C2-C3-C8-C9 151°", "delta_e_ev": 0.111}

NS(=O)(=O)[C@@H]1CCC[C@@H]1B(O)OCCCC1CCCC1

{"conformer": "1", "shape": "H21-N1-S2-O3 -131°; N1-S2-C5-C6 178°; C8-C9-B10-O11 152°; C9-B10-O11-H31 179°; C9-B10-O12-C13 -177°", "delta_e_ev": 0.000}
{"conformer": "2", "shape": "H21-N1-S2-O3 102°; N1-S2-C5-C6 64°; C8-C9-B10-O11 147°; C9-B10-O11-H31 175°; C9-B10-O12-C13 -173°; hydrogen bond N1-H···O12 2.18 Å", "delta_e_ev": 0.015}
{"conformer": "3", "shape": "H21-N1-S2-O3 125°; N1-S2-C5-C6 64°; C8-C9-B10-O11 -30°; C9-B10-O11-H31 178°; C9-B10-O12-C13 176°", "delta_e_ev": 0.112}
{"conformer": "4", "shape": "H21-N1-S2-O3 178°; N1-S2-C5-C6 -66°; C8-C9-B10-O11 147°; C9-B10-O11-H31 6°; C9-B10-O12-C13 -168°", "delta_e_ev": 0.127}